# Reaction energies, computed (isolated molecules, 298.15 K, from a machine-learned potential, ±0.6 kcal/mol)

reaction                                                                                        type                                                               reaction enthalpy (kcal/mol)  ΔG (kcal/mol)  log10 K
CC(O)(O)CCCBr -> CC(=O)CCCBr + water, O                                                         reverse of the hydration of the carbonyl group                     3.6                           -8.3           6.1
CC(O)(C#N)CCCBr -> CC(=O)CCCBr + hydrogen cyanide, C#N                                          reverse of the addition of hydrogen cyanide to the carbonyl group  8.9                           -2.7           2.0
COC(C)(O)CCCBr -> CC(=O)CCCBr + methanol, CO                                                    reverse of the addition of methanol to the carbonyl group          7.3                           -6.1           4.5
CC(=O)CCC(Cl)Br + hydrogen chloride, Cl -> CC(=O)CCCBr + chlorine, ClCl                         reverse of the chlorination of a saturated carbon                  26.7                          26.0           -19.1
ethane, CC + O=CCCCBr -> CC(=O)CCCBr + methane, C                                               reverse of the exchange of groups with methane                     -10.3                         -9.7           7.1
CN=C(C)CCCBr + water, O -> CC(=O)CCCBr + methylamine, CN                                        reverse of the imine formation with methylamine                    0.1                           -1.0           0.8
CC(=O)CC(Cl)CBr + hydrogen chloride, Cl -> CC(=O)CCCBr + chlorine, ClCl                         reverse of the chlorination of a saturated carbon                  28.8                          28.1           -20.6
C=CCC(C)=O + hydrogen bromide, Br -> CC(=O)CCCBr                                                reverse of the loss of hydrogen bromide                            -19.1                         -8.0           5.9
CCC#N + 2-butanone, CCC(C)=O -> CC(=O)CCCC#N + methane, C                                       reverse of the exchange of groups with methane                     -3.9                          -1.3           1.0
CN=C(C)CCCC#N + water, O -> CC(=O)CCCC#N + methylamine, CN                                      reverse of the imine formation with methylamine                    0.4                           -0.7           0.5
CC(=O)CC(Cl)CC#N + hydrogen chloride, Cl -> CC(=O)CCCC#N + chlorine, ClCl                       reverse of the chlorination of a saturated carbon                  28.6                          28.0           -20.5
acetaldehyde, CC=O + CCCCC#N -> CC(=O)CCCC#N + methane, C                                       reverse of the exchange of groups with methane                     -10.8                         -8.7           6.4
CC(=O)CCC(Cl)C#N + hydrogen chloride, Cl -> CC(=O)CCCC#N + chlorine, ClCl                       reverse of the chlorination of a saturated carbon                  24.1                          23.5           -17.2
CC(=O)CCCC(N)=O -> CC(=O)CCCC#N + water, O                                                      reverse of the addition of water to the C≡N bond                   17.2                          5.1            -3.7
COC(C)(O)CCCC#N -> CC(=O)CCCC#N + methanol, CO                                                  reverse of the addition of methanol to the carbonyl group          7.5                           -6.4           4.7
CC(O)(C#N)CCCC#N -> CC(=O)CCCC#N + hydrogen cyanide, C#N                                        reverse of the addition of hydrogen cyanide to the carbonyl group  8.6                           -3.6           2.6
acetone, CC(C)=O + CCCC(N)=O -> CC(=O)CCCC(N)=O + methane, C                                    reverse of the exchange of groups with methane                     -4.4                          -0.4           0.3
CC(O)(C#N)CCCC(N)=O -> CC(=O)CCCC(N)=O + hydrogen cyanide, C#N                                  reverse of the addition of hydrogen cyanide to the carbonyl group  11.1                          -0.5           0.4
CC(=O)CC(Cl)CC(N)=O + hydrogen chloride, Cl -> CC(=O)CCCC(N)=O + chlorine, ClCl                 reverse of the chlorination of a saturated carbon                  30.6                          29.7           -21.8
CN=C(C)CCCC(N)=O + water, O -> CC(=O)CCCC(N)=O + methylamine, CN                                reverse of the imine formation with methylamine                    1.5                           0.2            -0.2
CC(O)(O)CCCC(N)=O -> CC(=O)CCCC(N)=O + water, O                                                 reverse of the hydration of the carbonyl group                     7.3                           -5.2           3.8
COC(C)(O)CCCC(N)=O -> CC(=O)CCCC(N)=O + methanol, CO                                            reverse of the addition of methanol to the carbonyl group          6.6                           -6.8           5.0
CC(=O)CCC(Cl)C(N)=O + hydrogen chloride, Cl -> CC(=O)CCCC(N)=O + chlorine, ClCl                 reverse of the chlorination of a saturated carbon                  29.4                          29.0           -21.3
CC(O)CCCC(N)=O -> CC(=O)CCCC(N)=O + hydrogen, [H][H]                                            reverse of the hydrogenation of the C=O bond                       13.0                          3.6            -2.6
CC(=O)CCCC1(Cl)CC1 + hydrogen chloride, Cl -> CC(=O)CCCC1CC1 + chlorine, ClCl                   reverse of the chlorination of a saturated carbon                  31.3                          30.0           -22.0
acetone, CC(C)=O + CCCC1CC1 -> CC(=O)CCCC1CC1 + methane, C                                      reverse of the exchange of groups with methane                     -3.1                          -0.7           0.5
CC(CCCC1CC1)=NO + water, O -> CC(=O)CCCC1CC1 + hydroxylamine, NO                                reverse of the oxime formation                                     10.4                          8.3            -6.1
CC(O)(O)CCCC1CC1 -> CC(=O)CCCC1CC1 + water, O                                                   reverse of the hydration of the carbonyl group                     4.7                           -7.3           5.4
CC(O)(C#N)CCCC1CC1 -> CC(=O)CCCC1CC1 + hydrogen cyanide, C#N                                    reverse of the addition of hydrogen cyanide to the carbonyl group  10.3                          -1.3           0.9
ethane, CC + O=CCCCC1CC1 -> CC(=O)CCCC1CC1 + methane, C                                         reverse of the exchange of groups with methane                     -10.0                         -9.4           6.9
COC(C)(O)CCCC1CC1 -> CC(=O)CCCC1CC1 + methanol, CO                                              reverse of the addition of methanol to the carbonyl group          7.5                           -6.1           4.4
CC(=O)CCCC(C)C -> CC(=O)CCCC1CC1 + hydrogen, [H][H]                                             reverse of the opening of the three-membered ring with hydrogen    37.1                          29.2           -21.4
CCCCC(C)=O + carbon dioxide, O=C=O -> CC(=O)CCCCC(=O)O                                          reverse of the loss of carbon dioxide                              5.3                           17.3           -12.7
CC(O)CCCCC(=O)O -> CC(=O)CCCCC(=O)O + hydrogen, [H][H]                                          reverse of the hydrogenation of the C=O bond                       11.1                          3.3            -2.4
CC(O)(C#N)CCCCC(=O)O -> CC(=O)CCCCC(=O)O + hydrogen cyanide, C#N                                reverse of the addition of hydrogen cyanide to the carbonyl group  11.9                          -0.3           0.2
CC(=O)CC(Cl)CCC(=O)O + hydrogen chloride, Cl -> CC(=O)CCCCC(=O)O + chlorine, ClCl               reverse of the chlorination of a saturated carbon                  30.1                          30.1           -22.1
COC(C)(O)CCCCC(=O)O -> CC(=O)CCCCC(=O)O + methanol, CO                                          reverse of the addition of methanol to the carbonyl group          8.3                           -5.5           4.0
ethane, CC + O=CCCCCC(=O)O -> CC(=O)CCCCC(=O)O + methane, C                                     reverse of the exchange of groups with methane                     -10.8                         -9.9           7.3
CNC(=O)CCCCC(C)=O + water, O -> CC(=O)CCCCC(=O)O + methylamine, CN                              reverse of the condensation of the acid with methylamine           6.5                           6.2            -4.5
COC(=O)CCCCC(C)=O + water, O -> CC(=O)CCCCC(=O)O + methanol, CO                                 reverse of the esterification with methanol                        5.1                           3.7            -2.7
CC(=O)C(Cl)CCCCl + hydrogen chloride, Cl -> CC(=O)CCCCCl + chlorine, ClCl                       reverse of the chlorination of a saturated carbon                  28.4                          27.5           -20.2
CC(O)CCCCCl -> CC(=O)CCCCCl + hydrogen, [H][H]                                                  reverse of the hydrogenation of the C=O bond                       13.4                          4.8            -3.5
COC(C)(O)CCCCCl -> CC(=O)CCCCCl + methanol, CO                                                  reverse of the addition of methanol to the carbonyl group          8.3                           -5.6           4.1
CN=C(C)CCCCCl + water, O -> CC(=O)CCCCCl + methylamine, CN                                      reverse of the imine formation with methylamine                    -0.1                          -1.1           0.8
CC(CCCCCl)=NO + water, O -> CC(=O)CCCCCl + hydroxylamine, NO                                    reverse of the oxime formation                                     10.8                          9.5            -7.0
CC(O)(C#N)CCCCCl -> CC(=O)CCCCCl + hydrogen cyanide, C#N                                        reverse of the addition of hydrogen cyanide to the carbonyl group  10.3                          -0.6           0.5
CC(O)(O)CCCCCl -> CC(=O)CCCCCl + water, O                                                       reverse of the hydration of the carbonyl group                     4.7                           -7.8           5.7
CC(=O)CCCCO + hydrogen chloride, Cl -> CC(=O)CCCCCl + water, O                                  reverse of the exchange of chlorine for hydroxyl                   -4.3                          -5.4           3.9
CC(O)(C#N)CCCCO -> CC(=O)CCCCO + hydrogen cyanide, C#N                                          reverse of the addition of hydrogen cyanide to the carbonyl group  10.0                          -1.6           1.2
acetaldehyde, CC=O + CCCCCO -> CC(=O)CCCCO + methane, C                                         reverse of the exchange of groups with methane                     -12.3                         -9.2           6.8
O=C(CCl)CCCCO + hydrogen chloride, Cl -> CC(=O)CCCCO + chlorine, ClCl                           reverse of the chlorination of a saturated carbon                  24.0                          22.9           -16.8
CC(=O)CCCC=O + hydrogen, [H][H] -> CC(=O)CCCCO                                                  reverse of the loss of hydrogen from the alcohol                   -17.6                         -8.1           5.9
CCCC(C)=O + ethanol, CCO -> CC(=O)CCCCO + methane, C                                            reverse of the exchange of groups with methane                     -4.9                          -1.7           1.3
CN=C(C)CCCCO + water, O -> CC(=O)CCCCO + methylamine, CN                                        reverse of the imine formation with methylamine                    1.2                           -0.1           0.1
CC(O)CCCCO -> CC(=O)CCCCO + hydrogen, [H][H]                                                    reverse of the hydrogenation of the C=O bond                       11.7                          2.6            -1.9
CC(CCCCO)=NO + water, O -> CC(=O)CCCCO + hydroxylamine, NO                                      reverse of the oxime formation                                     9.9                           8.1            -6.0
CC(=O)C(Cl)CCCc1ccccc1 + hydrogen chloride, Cl -> CC(=O)CCCCc1ccccc1 + chlorine, ClCl           reverse of the chlorination of a saturated carbon                  28.8                          28.1           -20.6
CC(O)(C#N)CCCCc1ccccc1 -> CC(=O)CCCCc1ccccc1 + hydrogen cyanide, C#N                            reverse of the addition of hydrogen cyanide to the carbonyl group  10.0                          -0.9           0.7
CC(=O)CCCCc1ccc([N+](=O)[O-])cc1 + water, O -> CC(=O)CCCCc1ccccc1 + nitric acid, O[N+](=O)[O-]  reverse of the nitration of the aromatic ring with nitric acid     31.1                          30.8           -22.6
CCCC(C)=O + ethylbenzene, CCc1ccccc1 -> CC(=O)CCCCc1ccccc1 + methane, C                         reverse of the exchange of groups with methane                     -3.6                          0.3            -0.2
CC(=O)CCCCc1ccc(Cl)cc1 + hydrogen chloride, Cl -> CC(=O)CCCCc1ccccc1 + chlorine, ClCl           reverse of the chlorination of the aromatic ring                   29.5                          28.9           -21.2
CC(CCCCc1ccccc1)=NO + water, O -> CC(=O)CCCCc1ccccc1 + hydroxylamine, NO                        reverse of the oxime formation                                     10.1                          9.4            -6.9
CC(O)(O)CCCCc1ccccc1 -> CC(=O)CCCCc1ccccc1 + water, O                                           reverse of the hydration of the carbonyl group                     4.6                           -6.7           4.9
CCCCC(C)=O + toluene, Cc1ccccc1 -> CC(=O)CCCCc1ccccc1 + methane, C                              reverse of the exchange of groups with methane                     -3.5                          1.0            -0.7
2-butanone, CCC(C)=O + chloroethane, CCCl -> CC(=O)CCCCl + methane, C                           reverse of the exchange of groups with methane                     -3.5                          -1.0           0.7
CN=C(C)CCCCl + water, O -> CC(=O)CCCCl + methylamine, CN                                        reverse of the imine formation with methylamine                    0.0                           -1.2           0.9
CC(O)(C#N)CCCCl -> CC(=O)CCCCl + hydrogen cyanide, C#N                                          reverse of the addition of hydrogen cyanide to the carbonyl group  8.8                           -3.1           2.3
CCCC(C)=O + chloromethane, CCl -> CC(=O)CCCCl + methane, C                                      reverse of the exchange of groups with methane                     -5.7                          -4.3           3.2
CC(CCCCl)=NO + water, O -> CC(=O)CCCCl + hydroxylamine, NO                                      reverse of the oxime formation                                     9.5                           8.0            -5.9
CC(=O)CC(Cl)CCl + hydrogen chloride, Cl -> CC(=O)CCCCl + chlorine, ClCl                         reverse of the chlorination of a saturated carbon                  28.8                          28.1           -20.6
CC(O)(O)CCCCl -> CC(=O)CCCCl + water, O                                                         reverse of the hydration of the carbonyl group                     4.0                           -8.5           6.2
C=CCC(C)=O + hydrogen chloride, Cl -> CC(=O)CCCCl                                               reverse of the loss of hydrogen chloride                           -16.9                         -6.0           4.4
CC(O)CCCN -> CC(=O)CCCN + hydrogen, [H][H]                                                      reverse of the hydrogenation of the C=O bond                       14.8                          5.3            -3.9
CCCC(C)=O + methylamine, CN -> CC(=O)CCCN + methane, C                                          reverse of the exchange of groups with methane                     -6.0                          -3.3           2.4
CN=C(C)CCCN + water, O -> CC(=O)CCCN + methylamine, CN                                          reverse of the imine formation with methylamine                    -1.9                          -2.0           1.5
CC(O)(O)CCCN -> CC(=O)CCCN + water, O                                                           reverse of the hydration of the carbonyl group                     3.4                           -8.8           6.4
NCCCC(=O)CCl + hydrogen chloride, Cl -> CC(=O)CCCN + chlorine, ClCl                             reverse of the chlorination of a saturated carbon                  25.1                          24.2           -17.8
CC(O)(C#N)CCCN -> CC(=O)CCCN + hydrogen cyanide, C#N                                            reverse of the addition of hydrogen cyanide to the carbonyl group  13.4                          1.0            -0.7
acetaldehyde, CC=O + CCCCN -> CC(=O)CCCN + methane, C                                           reverse of the exchange of groups with methane                     -11.4                         -8.7           6.4
COC(C)(O)CCCN -> CC(=O)CCCN + methanol, CO                                                      reverse of the addition of methanol to the carbonyl group          6.7                           -6.5           4.7
ethane, CC + CC(=O)NCCCC=O -> CC(=O)CCCNC(C)=O + methane, C                                     reverse of the exchange of groups with methane                     -10.6                         -10.0          7.3
CC(=O)NCCCC(C)(O)C#N -> CC(=O)CCCNC(C)=O + hydrogen cyanide, C#N                                reverse of the addition of hydrogen cyanide to the carbonyl group  7.9                           -3.6           2.6
CN=C(C)CCCNC(C)=O + water, O -> CC(=O)CCCNC(C)=O + methylamine, CN                              reverse of the imine formation with methylamine                    -0.1                          -0.9           0.7
CC(=O)NCCCC(C)O -> CC(=O)CCCNC(C)=O + hydrogen, [H][H]                                          reverse of the hydrogenation of the C=O bond                       10.3                          2.4            -1.8
CC(=O)CC(Cl)CNC(C)=O + hydrogen chloride, Cl -> CC(=O)CCCNC(C)=O + chlorine, ClCl               reverse of the chlorination of a saturated carbon                  32.1                          31.3           -22.9
CC(=O)CCC(Cl)NC(C)=O + hydrogen chloride, Cl -> CC(=O)CCCNC(C)=O + chlorine, ClCl               reverse of the chlorination of a saturated carbon                  31.6                          31.5           -23.1
CC(=O)NCCCC(C)=NO + water, O -> CC(=O)CCCNC(C)=O + hydroxylamine, NO                            reverse of the oxime formation                                     8.8                           7.7            -5.6
CC(=O)NCCCC(C)(O)O -> CC(=O)CCCNC(C)=O + water, O                                               reverse of the hydration of the carbonyl group                     5.3                           -7.5           5.5
CC(O)CCCS(C)(=O)=O -> CC(=O)CCCS(C)(=O)=O + hydrogen, [H][H]                                    reverse of the hydrogenation of the C=O bond                       12.8                          3.7            -2.7
CC(O)(C#N)CCCS(C)(=O)=O -> CC(=O)CCCS(C)(=O)=O + hydrogen cyanide, C#N                          reverse of the addition of hydrogen cyanide to the carbonyl group  11.0                          -1.0           0.8
2-butanone, CCC(C)=O + CCS(C)(=O)=O -> CC(=O)CCCS(C)(=O)=O + methane, C                         reverse of the exchange of groups with methane                     -4.8                          -0.5           0.3
CC(=O)CC(Cl)CS(C)(=O)=O + hydrogen chloride, Cl -> CC(=O)CCCS(C)(=O)=O + chlorine, ClCl         reverse of the chlorination of a saturated carbon                  28.4                          27.9           -20.5
CN=C(C)CCCS(C)(=O)=O + water, O -> CC(=O)CCCS(C)(=O)=O + methylamine, CN                        reverse of the imine formation with methylamine                    -2.2                          -2.4           1.8
CC(CCCS(C)(=O)=O)=NO + water, O -> CC(=O)CCCS(C)(=O)=O + hydroxylamine, NO                      reverse of the oxime formation                                     8.6                           8.5            -6.2
COC(C)(O)CCCS(C)(=O)=O -> CC(=O)CCCS(C)(=O)=O + methanol, CO                                    reverse of the addition of methanol to the carbonyl group          5.3                           -7.6           5.5
CC(O)(O)CCCS(C)(=O)=O -> CC(=O)CCCS(C)(=O)=O + water, O                                         reverse of the hydration of the carbonyl group                     4.2                           -7.7           5.6